**Conformers of C[Si](C)(CCl)c1ccccc1C(F)(F)F, computed (gas phase, atoms numbered as in the SMILES, hydrogens last, ±0.1 kcal/mol)**

| conformer | shape | ΔE (kcal/mol) |
| --- | --- | --- |
| 1 | C1-Si2-C4-Cl5 -59°; C1-Si2-C6-C7 -15°; C10-C11-C12-F13 103° | 0.00 |
| 2 | C1-Si2-C4-Cl5 59°; C1-Si2-C6-C7 -17°; C10-C11-C12-F13 -138° | 0.05 |
| 3 | C1-Si2-C4-Cl5 -57°; C1-Si2-C6-C7 17°; C10-C11-C12-F13 20° | 0.20 |
| 4 | C1-Si2-C4-Cl5 59°; C1-Si2-C6-C7 -133°; C10-C11-C12-F13 100° | 0.52 |